# Reaction energies, calculated (gas phase, 298.15 K, from a machine-learned potential, ±3 kJ/mol)

reaction,reaction enthalpy (kJ/mol),Gibbs energy of reaction (kJ/mol)
CC(=O)Nc1csc(O)n1 + ClCl ⇌ O=C(CCl)Nc1csc(O)n1 + Cl,-111,-106
CC(=O)Nc1csc(O)n1 + C ⇌ CC + O=CNc1csc(O)n1,37,37
CC(=O)Nc1csc(O)n1 + O ⇌ CC(=O)O + Nc1csc(O)n1,16,10
CC(=O)Nc1csc(O)n1 + ClCl ⇌ CC(=O)Nc1nc(O)sc1Cl + Cl,-83,-80
CC(=O)Nc1csc(S(C)(=O)=O)n1 + C ⇌ CC + CS(=O)(=O)c1nc(NC=O)cs1,39,38
CC(=O)Nc1csc(S(C)(=O)=O)n1 + O ⇌ CC(=O)O + CS(=O)(=O)c1nc(N)cs1,14,7
CC(=O)Nc1csc(S(C)(=O)=O)n1 + ClCl ⇌ CS(=O)(=O)c1nc(NC(=O)CCl)cs1 + Cl,-109,-104
CC(=O)Nc1csc(S(C)(=O)=O)n1 + ClCl ⇌ CC(=O)Nc1csc(S(=O)(=O)CCl)n1 + Cl,-95,-92
CC(=O)Nc1nc(Br)cs1 + O ⇌ CC(=O)O + Nc1nc(Br)cs1,12,5
CC(=O)Nc1nc(Br)cs1 + Cl ⇌ CC(=O)Nc1nc(Cl)cs1 + Br,4,4
CC(=O)Nc1nc(Br)cs1 + O[N+](=O)[O-] ⇌ CC(=O)Nc1nc(Br)c([N+](=O)[O-])s1 + O,-93,-87
CC(=O)Nc1nc(Br)cs1 + ClCl ⇌ O=C(CCl)Nc1nc(Br)cs1 + Cl,-107,-102
CC(=O)Nc1nc(C#N)cs1 + ClCl ⇌ CC(=O)Nc1nc(C#N)c(Cl)s1 + Cl,-99,-97
CC(=O)Nc1nc(C#N)cs1 + O ⇌ CC(=O)Nc1nc(C(N)=O)cs1,-95,-49
CC(=O)Nc1nc(C#N)cs1 + O ⇌ CC(=O)O + N#Cc1csc(N)n1,12,5
CC(=O)Nc1nc(C#N)cs1 + O[N+](=O)[O-] ⇌ CC(=O)Nc1nc(C#N)c([N+](=O)[O-])s1 + O,-85,-80
CC(=O)Nc1nc(C(C)=O)cs1 + ClCl ⇌ CC(=O)Nc1nc(C(C)=O)c(Cl)s1 + Cl,-94,-92
CC(=O)Nc1nc(C(C)=O)cs1 + CN ⇌ CN=C(C)c1csc(NC(C)=O)n1 + O,-1,3
CC(=O)Nc1nc(C(C)=O)cs1 + ClCl ⇌ CC(=O)c1csc(NC(=O)CCl)n1 + Cl,-108,-103
CC(=O)Nc1nc(C(C)=O)cs1 + [H][H] ⇌ CC(=O)Nc1nc(C(C)O)cs1,-52,-15
CC(=O)Nc1nc(C)cs1 + ClCl ⇌ CC(=O)Nc1nc(CCl)cs1 + Cl,-109,-107
CC(=O)Nc1nc(C)cs1 + O[N+](=O)[O-] ⇌ CC(=O)Nc1nc(C)c([N+](=O)[O-])s1 + O,-111,-105
CC(=O)Nc1nc(C)cs1 + ClCl ⇌ Cc1csc(NC(=O)CCl)n1 + Cl,-109,-104
CC(=O)Nc1nc(C2CC2)cs1 + ClCl ⇌ CC(=O)Nc1nc(C2(Cl)CC2)cs1 + Cl,-108,-105
CC(=O)Nc1nc(C2CC2)cs1 + [H][H] ⇌ CC(=O)Nc1nc(C(C)C)cs1,-153,-120
CC(=O)Nc1nc(C2CC2)cs1 + [H][H] ⇌ CCCc1csc(NC(C)=O)n1,-148,-115
CC(=O)Nc1nc(C2CC2)cs1 + O[N+](=O)[O-] ⇌ CC(=O)Nc1nc(C2CC2)c([N+](=O)[O-])s1 + O,-112,-106
CC(=O)Nc1nc(CN)cs1 + ClCl ⇌ CC(=O)Nc1nc(CN)c(Cl)s1 + Cl,-105,-103
CC(=O)Nc1nc(CN)cs1 + O ⇌ CC(=O)O + NCc1csc(N)n1,11,5
CC(=O)Nc1nc(CN)cs1 + ClCl ⇌ CC(=O)Nc1nc(C(N)Cl)cs1 + Cl,-142,-138
CC(=O)Nc1nc(CN)cs1 + ClCl ⇌ NCc1csc(NC(=O)CCl)n1 + Cl,-108,-104